# Conformers (computed, isolated molecules, atoms numbered as in the SMILES, hydrogens last, machine-learned potential, ±0.4 kJ/mol)

## CO[C@H]1[C@H](CCO)[C@H](S(=O)(=O)c2cn[nH]n2)CCC[C@H]1N

| conformer | shape | ΔE (kJ/mol) |
| --- | --- | --- |
| 1 | C1-O2-C3-C4 72°; C3-C4-C5-C6 98°; C4-C5-C6-O7 56°; C5-C6-O7-H31 41°; C4-C8-S9-O10 66°; hydrogen bond O7-H···O11 2.16 Å | 0.0 |
| 2 | C1-O2-C3-C4 71°; C3-C4-C5-C6 62°; C4-C5-C6-O7 176°; C5-C6-O7-H31 -179°; C4-C8-S9-O10 55° | 10.8 |
| 3 | C1-O2-C3-C4 80°; C3-C4-C5-C6 91°; C4-C5-C6-O7 -177°; C5-C6-O7-H31 -66°; C4-C8-S9-O10 -51° | 11.6 |
| 4 | C1-O2-C3-C4 80°; C3-C4-C5-C6 57°; C4-C5-C6-O7 50°; C5-C6-O7-H31 174°; C4-C8-S9-O10 50° | 14.0 |
| 5 | C1-O2-C3-C4 155°; C3-C4-C5-C6 94°; C4-C5-C6-O7 -52°; C5-C6-O7-H31 -30°; C4-C8-S9-O10 -92°; hydrogen bond O7-H···O2 1.90 Å | 14.4 |

## CO[C@H]1[C@H](CCO)[C@H](S(=O)(=O)c2cn[nH]n2)CCC[C@@H]1N

| conformer | shape | ΔE (kJ/mol) |
| --- | --- | --- |
| 1 | C1-O2-C3-C4 68°; C3-C4-C5-C6 68°; C4-C5-C6-O7 176°; C5-C6-O7-H31 -177°; C4-C8-S9-O10 56° | 0.0 |
| 2 | C1-O2-C3-C4 75°; C3-C4-C5-C6 165°; C4-C5-C6-O7 -174°; C5-C6-O7-H31 64°; C4-C8-S9-O10 43° | 0.2 |
| 3 | C1-O2-C3-C4 99°; C3-C4-C5-C6 159°; C4-C5-C6-O7 166°; C5-C6-O7-H31 57°; C4-C8-S9-O10 -37° | 1.8 |
| 4 | C1-O2-C3-C4 82°; C3-C4-C5-C6 80°; C4-C5-C6-O7 53°; C5-C6-O7-H31 42°; C4-C8-S9-O10 43° | 2.2 |
| 5 | C1-O2-C3-C4 103°; C3-C4-C5-C6 168°; C4-C5-C6-O7 -171°; C5-C6-O7-H31 55°; C4-C8-S9-O10 -57° | 8.0 |

## CO[C@H]1[C@H](CCO)[C@@H](S(=O)(=O)c2cn[nH]n2)CCC[C@@H]1N

| conformer | shape | ΔE (kJ/mol) |
| --- | --- | --- |
| 1 | C1-O2-C3-C4 132°; C3-C4-C5-C6 -69°; C4-C5-C6-O7 -65°; C5-C6-O7-H31 -43°; C4-C8-S9-O10 -67°; hydrogen bond O7-H···O10 2.05 Å | 0.0 |
| 2 | C1-O2-C3-C4 165°; C3-C4-C5-C6 -47°; C4-C5-C6-O7 -58°; C5-C6-O7-H31 -177°; C4-C8-S9-O10 -59° | 3.8 |
| 3 | C1-O2-C3-C4 129°; C3-C4-C5-C6 157°; C4-C5-C6-O7 -179°; C5-C6-O7-H31 -70°; C4-C8-S9-O10 -62° | 9.0 |
| 4 | C1-O2-C3-C4 163°; C3-C4-C5-C6 -53°; C4-C5-C6-O7 -174°; C5-C6-O7-H31 53°; C4-C8-S9-O10 -58° | 10.2 |
| 5 | C1-O2-C3-C4 132°; C3-C4-C5-C6 -74°; C4-C5-C6-O7 164°; C5-C6-O7-H31 165°; C4-C8-S9-O10 -65° | 10.8 |

## CO[C@H]1[C@@H](CCO)[C@H](S(=O)(=O)c2cn[nH]n2)CCC[C@H]1N

| conformer | shape | ΔE (kJ/mol) |
| --- | --- | --- |
| 1 | C1-O2-C3-C4 78°; C3-C4-C5-C6 -56°; C4-C5-C6-O7 77°; C5-C6-O7-H31 -76°; C4-C8-S9-O10 39°; hydrogen bond O7-H···O2 1.83 Å; hydrogen bond N21-H···O7 2.16 Å | 0.0 |
| 2 | C1-O2-C3-C4 146°; C3-C4-C5-C6 -95°; C4-C5-C6-O7 59°; C5-C6-O7-H31 -175°; C4-C8-S9-O10 -83° | 1.8 |
| 3 | C1-O2-C3-C4 142°; C3-C4-C5-C6 -56°; C4-C5-C6-O7 76°; C5-C6-O7-H31 -77°; C4-C8-S9-O10 51°; hydrogen bond O7-H···O2 1.83 Å; hydrogen bond N21-H···O7 2.15 Å | 3.9 |
| 4 | C1-O2-C3-C4 79°; C3-C4-C5-C6 -96°; C4-C5-C6-O7 -46°; C5-C6-O7-H31 -46°; C4-C8-S9-O10 -80°; hydrogen bond O7-H···O11 2.04 Å | 6.5 |
| 5 | C1-O2-C3-C4 142°; C3-C4-C5-C6 -158°; C4-C5-C6-O7 61°; C5-C6-O7-H31 -89°; C4-C8-S9-O10 57°; hydrogen bond O7-H···O10 2.03 Å | 9.3 |

## CO[C@H]1[C@H](/C(=C/N2CCCc3cnnnc32)CCO)OCC[C@H]1N

| conformer | shape | ΔE (kJ/mol) |
| --- | --- | --- |
| 1 | C1-O2-C3-C4 140°; C3-C4-C5-C6 -36°; C5-C6-N7-C8 41°; C4-C5-C17-C18 58°; C5-C17-C18-O19 51°; O2 on C3 equatorial; C5 on C4 equatorial; N24 on C23 axial; hydrogen bond O19-H···O20 2.07 Å | 0.0 |
| 2 | C1-O2-C3-C4 163°; C3-C4-C5-C6 -113°; C5-C6-N7-C8 -132°; C4-C5-C17-C18 -109°; C5-C17-C18-O19 -75°; O2 on C3 equatorial; C5 on C4 equatorial; N24 on C23 axial | 33.5 |
| 3 | C1-O2-C3-C4 80°; C3-C4-C5-C6 8°; C5-C6-N7-C8 -134°; C4-C5-C17-C18 -141°; C5-C17-C18-O19 47°; O2 on C3 axial; C5 on C4 axial; N24 on C23 equatorial | 35.8 |

## CO[C@H]1[C@H](/C(=C\N2CCCc3cnnnc32)CCO)OCC[C@H]1N

| conformer | shape | ΔE (kJ/mol) |
| --- | --- | --- |
| 1 | C1-O2-C3-C4 164°; C3-C4-C5-C6 107°; C5-C6-N7-C8 90°; C4-C5-C17-C18 96°; C5-C17-C18-O19 60°; O2 on C3 equatorial; C5 on C4 equatorial; N24 on C23 axial; hydrogen bond O19-H···N15 2.19 Å | 0.0 |
| 2 | C1-O2-C3-C4 166°; C3-C4-C5-C6 122°; C5-C6-N7-C8 -43°; C4-C5-C17-C18 98°; C5-C17-C18-O19 180°; O2 on C3 equatorial; C5 on C4 equatorial; N24 on C23 axial | 13.0 |
| 3 | C1-O2-C3-C4 135°; C3-C4-C5-C6 -64°; C5-C6-N7-C8 -95°; C4-C5-C17-C18 -85°; C5-C17-C18-O19 -64° | 15.9 |
| 4 | C1-O2-C3-C4 105°; C3-C4-C5-C6 102°; C5-C6-N7-C8 77°; C4-C5-C17-C18 165°; C5-C17-C18-O19 72°; O2 on C3 equatorial; C5 on C4 equatorial; N24 on C23 axial | 16.3 |
| 5 | C1-O2-C3-C4 179°; C3-C4-C5-C6 121°; C5-C6-N7-C8 -74°; C4-C5-C17-C18 -160°; C5-C17-C18-O19 -74°; O2 on C3 equatorial; C5 on C4 equatorial; N24 on C23 axial | 24.3 |